## Calculated conformers (gas phase, atoms numbered as in the SMILES, hydrogens last, from a machine-learned potential, ±0.1 kcal/mol)

### C=C[C@H](CCO)S/C=C\S(C)(=O)=O

| conformer | shape | relative energy (kcal/mol) |
| --- | --- | --- |
| 1 | C1-C2-C3-C4 10°; C2-C3-C4-C5 179°; C3-C4-C5-O6 85°; C4-C5-O6-H22 -76°; C2-C3-S7-C8 64°; hydrogen bond O6-H···O12 2.29 Å | 0.00 |
| 2 | C1-C2-C3-C4 -124°; C2-C3-C4-C5 173°; C3-C4-C5-O6 -59°; C4-C5-O6-H22 178°; C2-C3-S7-C8 -63° | 0.34 |
| 3 | C1-C2-C3-C4 -124°; C2-C3-C4-C5 66°; C3-C4-C5-O6 -74°; C4-C5-O6-H22 65°; C2-C3-S7-C8 -62° | 0.91 |
| 4 | C1-C2-C3-C4 -117°; C2-C3-C4-C5 179°; C3-C4-C5-O6 -57°; C4-C5-O6-H22 -171°; C2-C3-S7-C8 -150° | 1.16 |
| 5 | C1-C2-C3-C4 -125°; C2-C3-C4-C5 175°; C3-C4-C5-O6 -172°; C4-C5-O6-H22 -173°; C2-C3-S7-C8 -61° | 1.69 |

### C=C[C@H](CCO)S/C=C/[N+](=O)[O-]

| conformer | shape | relative energy (kcal/mol) |
| --- | --- | --- |
| 1 | C1-C2-C3-C4 -123°; C2-C3-C4-C5 68°; C3-C4-C5-O6 60°; C4-C5-O6-H21 71°; C2-C3-S7-C8 -59° | 0.00 |
| 2 | C1-C2-C3-C4 -125°; C2-C3-C4-C5 169°; C3-C4-C5-O6 -59°; C4-C5-O6-H21 -71°; C2-C3-S7-C8 -62° | 0.62 |
| 3 | C1-C2-C3-C4 -127°; C2-C3-C4-C5 65°; C3-C4-C5-O6 176°; C4-C5-O6-H21 69°; C2-C3-S7-C8 -59° | 1.13 |
| 4 | C1-C2-C3-C4 -119°; C2-C3-C4-C5 175°; C3-C4-C5-O6 -57°; C4-C5-O6-H21 176°; C2-C3-S7-C8 63° | 1.15 |
| 5 | C1-C2-C3-C4 9°; C2-C3-C4-C5 176°; C3-C4-C5-O6 -53°; C4-C5-O6-H21 -75°; C2-C3-S7-C8 -145° | 1.25 |